Calculated conformers (isolated molecules, atoms numbered as in the SMILES, hydrogens last, machine-learned potential, ±0.1 kcal/mol)

FCc1cc(S)no1:

conformer,shape,relative energy (kcal/mol)
1,F1-C2-C3-C4 0°; C4-C5-S6-H12 -180°,0.00
2,F1-C2-C3-C4 1°; C4-C5-S6-H12 -3°,1.19

CNc1nc2nc(CSC)[nH]c2cc1Br:

conformer,shape,relative energy (kcal/mol)
1,C1-N2-C3-N4 -11°; N6-C7-C8-S9 139°; C7-C8-S9-C10 -63°,0.00
2,C1-N2-C3-N4 12°; N6-C7-C8-S9 -139°; C7-C8-S9-C10 -167°,2.21

CN(C)[C@](N)(O)CCF:

conformer,shape,relative energy (kcal/mol)
1,C1-N2-C4-N5 -62°; N2-C4-N5-H16 -69°; N2-C4-O6-H18 -68°; N2-C4-C7-C8 49°; C4-C7-C8-F9 62°,0.00
2,C1-N2-C4-N5 -175°; N2-C4-N5-H16 48°; N2-C4-O6-H18 82°; N2-C4-C7-C8 -175°; C4-C7-C8-F9 73°,0.13
3,C1-N2-C4-N5 -179°; N2-C4-N5-H16 49°; N2-C4-O6-H18 80°; N2-C4-C7-C8 -53°; C4-C7-C8-F9 -174°,0.75
4,C1-N2-C4-N5 -56°; N2-C4-N5-H16 -167°; N2-C4-O6-H18 49°; N2-C4-C7-C8 178°; C4-C7-C8-F9 -180°,0.93
5,C1-N2-C4-N5 -175°; N2-C4-N5-H16 -50°; N2-C4-O6-H18 42°; N2-C4-C7-C8 -63°; C4-C7-C8-F9 84°,1.38